## Calculated conformers of C=C(C)[C@H]1CC[C@H](B(O)O)C1=O (isolated molecules, atoms numbered as in the SMILES, hydrogens last, ±0.1 kcal/mol)

conformer: shape | ΔE (kcal/mol)
1: C1-C2-C4-C5 115°; C6-C7-B8-O9 -151°; C7-B8-O9-H24 4°; C7-B8-O10-H25 179°; hydrogen bond O9-H···O12 1.97 Å | 0.00
2: C1-C2-C4-C5 118°; C6-C7-B8-O9 27°; C7-B8-O9-H24 179°; C7-B8-O10-H25 4°; hydrogen bond O10-H···O12 1.98 Å | 0.01
3: C1-C2-C4-C5 114°; C6-C7-B8-O9 -153°; C7-B8-O9-H24 5°; C7-B8-O10-H25 179°; hydrogen bond O9-H···O12 1.97 Å | 1.74
4: C1-C2-C4-C5 -11°; C6-C7-B8-O9 -154°; C7-B8-O9-H24 4°; C7-B8-O10-H25 -1°; hydrogen bond O9-H···O12 1.98 Å | 2.94
5: C1-C2-C4-C5 120°; C6-C7-B8-O9 -48°; C7-B8-O9-H24 -177°; C7-B8-O10-H25 177° | 7.48